Computed vibrations (isolated molecules, harmonic)

**CC(C)/C(CC(F)F)=N\O, C6H11F2NO**

Harmonic vibrations (cm^-1): 48, 80, 108, 131, 209, 228, 246, 281, 300, 334, 368, 386, 427, 476, 481, 565, 642, 661, 778, 880, 922, 942, 981, 989, 1056, 1099, 1106, 1148, 1154, 1201, 1238, 1298, 1331, 1344, 1359, 1396, 1402, 1415, 1425, 1433, 1473, 1501, 1506, 1516, 1525, 1686, 3040, 3046, 3061, 3080, 3104, 3114, 3122, 3126, 3140, 3141, 3845
Zero-point energy: 454 kJ/mol
Entropy at 298.15 K (vibrations below 60 cm^-1 counted as 60): 429.1 J/(mol K)
Rotational constants (GHz): 1.765, 0.895, 0.725

**C(=N/c1cnc2cncnc2c1)/[C@H]1NCC[C@H]2c3n[nH]nc3[C@@H]12, C15H14N8**

Harmonic vibrations (cm^-1): 20, 29, 32, 54, 76, 101, 109, 140, 178, 187, 238, 268, 293, 316, 376, 402, 405, 434, 459, 476, 491, 502, 543, 553, 570, 594, 614, 627, 679, 686, 699, 716, 719, 739, 756, 798, 816, 821, 839, 885, 926, 931, 938, 955, 963, 968, 978, 994, 1001, 1012, 1046, 1067, 1096, 1103, 1125, 1127, 1128, 1139, 1155, 1162, 1185, 1194, 1220, 1243, 1244, 1278, 1295, 1303, 1317, 1330, 1333, 1350, 1382, 1391, 1402, 1407, 1416, 1423, 1442, 1471, 1483, 1489, 1492, 1501, 1511, 1520, 1536, 1599, 1624, 1641, 1708, 3037, 3042, 3059, 3078, 3082, 3092, 3093, 3095, 3172, 3174, 3192, 3193, 3524, 3678
Zero-point energy: 761 kJ/mol
Entropy at 298.15 K (vibrations below 60 cm^-1 counted as 60): 563.4 J/(mol K)
Rotational constants (GHz): 0.707, 0.130, 0.118